**Geometry and vibrations (calculated, gas phase, Å, at the energy minimum)**

OCC[C@H]1O[C@@H]2CCCC[C@]23NCC[C@H]13, C12H21NO2:

36
OCC[C@H]1O[C@@H]2CCCC[C@]23NCC[C@H]13 C12H21NO2
H -0.4614 -1.6649 1.0843
H 3.3541 0.7308 -0.4618
C 0.7928 -0.2770 -0.0417
C 0.9821 -1.7145 -1.8971
H -4.8423 -0.0577 0.8452
H 2.9636 2.8810 0.6330
O -1.1551 0.9951 -0.1713
C 0.1313 1.0088 0.4189
H 2.0844 2.1127 1.9384
C 2.2911 2.0554 0.8659
H -2.5001 -0.5174 1.6574
H 1.8112 -0.5833 1.8294
C -2.7831 -0.6411 0.6088
O -3.7234 1.6105 0.6927
H 3.8729 0.6229 1.1990
H 1.9517 -2.2073 -1.7618
H 2.5732 -1.4091 0.4745
C 0.9679 2.2221 0.1054
C 2.0663 -0.4880 0.7704
C -0.0645 -2.3580 -0.9651
C 2.9882 0.7227 0.5692
C -3.9589 0.2724 0.3002
H -4.1909 0.2169 -0.7706
H 1.8557 0.1541 -1.7746
H 0.4618 3.1367 0.4151
H 0.7147 -1.7956 -2.9493
H -1.8561 -0.5302 -1.3244
H 0.0238 0.9433 1.5130
H -2.8307 1.8228 0.3951
H 0.3377 -3.2522 -0.4924
N 1.0010 -0.3046 -1.4936
C -1.5780 -0.3844 -0.2778
C -0.3601 -1.2701 0.0724
H 1.1322 2.2813 -0.9724
H -0.9651 -2.6512 -1.5032
H -3.0881 -1.6828 0.4687

Frequencies (harmonic, cm-1): 33, 63, 96, 127, 152, 187, 205, 236, 260, 298, 322, 358, 367, 418, 458, 486, 508, 529, 562, 592, 609, 679, 702, 779, 808, 821, 838, 851, 875, 900, 916, 936, 944, 948, 958, 982, 1005, 1045, 1066, 1076, 1079, 1101, 1104, 1115, 1124, 1132, 1141, 1163, 1180, 1201, 1207, 1231, 1249, 1257, 1260, 1278, 1280, 1300, 1316, 1322, 1341, 1351, 1357, 1368, 1372, 1378, 1381, 1391, 1396, 1406, 1432, 1453, 1461, 1478, 1488, 1497, 1501, 1506, 1514, 1522, 1539, 2943, 2984, 2985, 3020, 3020, 3026, 3028, 3039, 3048, 3061, 3070, 3072, 3075, 3080, 3084, 3086, 3088, 3099, 3111, 3555, 3744
Zero-point energy: 205.0 kcal/mol
Entropy at 298.15 K (vibrations below 60 cm^-1 counted as 60): 476.1 J/(mol K)
Rotational constants (GHz): 0.933, 0.485, 0.364

COOC[C@H](O)CCO, C5H12O4:

21
COOC[C@H](O)CCO C5H12O4
H 1.2005 0.2762 2.2516
H -0.4591 0.9182 2.3249
H -2.1753 -2.3642 0.0361
H -2.1307 0.1033 0.5258
H -0.5665 -1.3970 1.6983
H 2.7136 1.9142 -1.5797
C 1.8357 2.1878 -0.9995
H 1.4144 -0.7310 -0.1322
O 0.5958 1.6256 0.8160
H -0.9776 0.3194 -0.7869
H -2.7794 -1.3613 -1.2811
C -1.8843 -1.6238 -0.7194
C -0.1964 -0.7064 0.9353
C 0.3144 0.5255 1.6643
H 1.9642 3.1815 -0.5736
O 0.8719 -1.4052 0.2924
C -1.3273 -0.3867 -0.0318
H 0.9450 2.1572 -1.6259
O -0.9826 -2.1889 -1.6504
O 1.7624 1.2180 0.0261
H -0.1389 -2.2625 -1.1904

Frequencies (harmonic, cm-1): 34, 48, 76, 166, 185, 205, 252, 284, 314, 362, 408, 456, 477, 502, 634, 698, 799, 821, 878, 930, 979, 994, 1067, 1082, 1106, 1132, 1153, 1187, 1215, 1229, 1234, 1307, 1319, 1350, 1389, 1394, 1414, 1444, 1458, 1466, 1470, 1476, 1477, 1522, 1523, 2985, 3032, 3036, 3039, 3049, 3090, 3094, 3110, 3121, 3149, 3754, 3769
Zero-point energy: 113.1 kcal/mol
Entropy at 298.15 K (vibrations below 60 cm^-1 counted as 60): 422.2 J/(mol K)
Rotational constants (GHz): 2.498, 0.935, 0.849

c1ccc(-c2cc([C@H]3CO3)[nH]n2)cc1, C11H10N2O:

24
c1ccc(-c2cc([C@H]3CO3)[nH]n2)cc1 C11H10N2O
H 1.2442 0.9611 2.7928
H -2.2109 0.2118 5.0081
H -1.9625 0.2987 0.2090
N 0.6923 0.6943 1.9973
H 2.6438 -0.4069 -1.1196
C -0.6548 0.7270 1.9189
C -0.2740 -0.7524 -3.6215
H -2.3957 1.5790 2.9101
H 1.2176 -1.3113 -5.0616
H -0.7030 -0.6041 4.3334
H -1.5346 -0.1656 -1.9947
N 1.2810 0.3609 0.8388
O -0.7289 1.5204 4.2274
C -0.9753 0.3848 0.6254
C 2.0764 -0.8869 -3.1373
C -1.3727 0.2461 4.3250
H -1.0973 -0.8461 -4.3155
C -1.4721 1.0469 3.1006
C -0.5202 -0.3694 -2.3083
C 0.2710 0.1598 -0.0088
H 3.0897 -1.0872 -3.4562
C 1.0251 -1.0128 -4.0409
C 1.8324 -0.5057 -1.8256
C 0.5287 -0.2424 -1.3967

Frequencies (harmonic, cm-1): 7, 50, 96, 100, 154, 200, 279, 295, 406, 410, 431, 505, 518, 594, 626, 661, 696, 705, 711, 715, 778, 809, 855, 858, 897, 934, 968, 990, 998, 1006, 1018, 1046, 1057, 1078, 1099, 1101, 1158, 1172, 1173, 1184, 1200, 1220, 1268, 1308, 1323, 1353, 1378, 1434, 1478, 1488, 1507, 1528, 1557, 1622, 1636, 1659, 3116, 3160, 3179, 3186, 3196, 3206, 3212, 3217, 3268, 3667
Zero-point energy: 119.7 kcal/mol
Entropy at 298.15 K (vibrations below 60 cm^-1 counted as 60): 441.5 J/(mol K)
Rotational constants (GHz): 2.830, 0.305, 0.281

c1[nH]nc2c1NCC2, C5H7N3:

15
c1[nH]nc2c1NCC2 C5H7N3
H -1.2265 1.9612 0.1181
C -1.7945 -0.1339 -0.1687
H -2.6824 0.2051 -0.6959
H -0.9474 -1.5950 -1.4029
H -2.0791 -0.9253 0.5312
H 3.3180 0.0716 0.6977
N -0.7827 -0.6360 -1.1383
C 0.3250 0.5442 0.5215
N 1.4823 0.8476 1.0853
H -1.4767 1.0852 1.6331
C 0.4470 -0.4077 -0.4957
N 2.3575 0.0707 0.4141
C 1.7830 -0.7129 -0.5554
H 2.3717 -1.3754 -1.1627
C -1.0951 1.0007 0.6188

Frequencies (harmonic, cm-1): 166, 246, 303, 413, 458, 570, 629, 660, 704, 735, 753, 823, 883, 946, 974, 1036, 1047, 1082, 1125, 1192, 1197, 1244, 1304, 1313, 1342, 1402, 1474, 1481, 1494, 1516, 1540, 1652, 3013, 3053, 3114, 3124, 3276, 3573, 3698
Zero-point energy: 78.0 kcal/mol
Entropy at 298.15 K (vibrations below 60 cm^-1 counted as 60): 326.3 J/(mol K)
Rotational constants (GHz): 4.867, 2.081, 1.500

N#C[C@H]1CO[C@@H](N)C1, C5H8N2O:

16
N#C[C@H]1CO[C@@H](N)C1 C5H8N2O
H 0.5637 2.1032 -0.9787
N -2.0536 -0.4132 2.8560
C 1.0294 0.1392 -0.7768
H 1.8772 -0.4883 -1.0445
C 0.7075 0.0745 0.7214
N 1.3327 1.4768 -1.1779
H 0.4407 1.0682 1.0808
H -1.7247 0.4275 -0.4696
C -0.5116 -0.8488 0.7904
C -1.1869 -0.5242 -0.5435
C -1.3650 -0.6160 1.9493
O -0.1061 -0.4495 -1.4476
H -0.2023 -1.8938 0.7846
H 1.5488 -0.2804 1.3091
H 1.5235 1.5193 -2.1691
H -1.8731 -1.2944 -0.8840

Frequencies (harmonic, cm-1): 40, 142, 155, 282, 347, 397, 472, 517, 527, 549, 675, 814, 863, 897, 928, 982, 1038, 1057, 1095, 1101, 1158, 1187, 1249, 1287, 1297, 1312, 1345, 1372, 1406, 1452, 1500, 1530, 1671, 2295, 3007, 3072, 3085, 3094, 3132, 3145, 3512, 3605
Zero-point energy: 83.8 kcal/mol
Entropy at 298.15 K (vibrations below 60 cm^-1 counted as 60): 359.5 J/(mol K)
Rotational constants (GHz): 4.832, 1.309, 1.157

COC(=O)CCCC(C)(C)C, C9H18O2:

29
COC(=O)CCCC(C)(C)C C9H18O2
O -1.3073 -1.7759 3.0148
H -0.1610 1.4029 0.8905
H 0.3430 -2.9432 3.4918
H 2.4004 0.8693 -0.5007
C -0.2898 1.5636 -2.5547
H -0.8890 -0.7378 -1.1599
H 0.5439 -0.7650 -0.1426
H 0.4853 -0.9923 -3.1467
H -0.7060 2.3649 -1.9444
H 1.9295 -1.0396 -2.1312
O 0.4964 -0.5407 2.5123
H 0.2593 2.0259 -3.3762
H -0.1266 -1.7617 4.7229
C -0.4999 -2.4599 3.9785
H 2.3582 1.9549 -1.8949
H 1.3523 2.2883 -0.4890
H -2.2517 0.5272 2.0261
C 1.7497 1.4913 -1.1169
H -1.1519 -3.1955 4.4352
H -2.2462 -0.8302 0.9274
C 0.6340 0.6572 -1.7435
C -0.6672 -0.8036 2.3421
C 1.2563 -0.3781 -2.6785
C -0.8706 0.7591 0.3712
C -1.6014 -0.0889 1.4009
H -1.5997 1.4044 -0.1201
H -1.1178 0.9947 -2.9820
C -0.1506 -0.0990 -0.6622
H 1.8284 0.1078 -3.4703

Frequencies (harmonic, cm-1): 24, 30, 60, 117, 152, 166, 186, 217, 234, 258, 273, 280, 335, 337, 353, 411, 419, 449, 534, 588, 661, 759, 778, 879, 884, 947, 950, 959, 968, 985, 1015, 1039, 1064, 1096, 1110, 1174, 1186, 1216, 1218, 1246, 1261, 1293, 1298, 1340, 1356, 1401, 1402, 1407, 1412, 1430, 1468, 1480, 1481, 1486, 1493, 1493, 1497, 1498, 1509, 1514, 1514, 1525, 1794, 3003, 3021, 3024, 3029, 3046, 3053, 3059, 3065, 3092, 3095, 3098, 3099, 3102, 3105, 3110, 3113, 3147, 3178
Zero-point energy: 163.5 kcal/mol
Entropy at 298.15 K (vibrations below 60 cm^-1 counted as 60): 478.9 J/(mol K)
Rotational constants (GHz): 2.363, 0.448, 0.430